**Conformers (computed, isolated molecules, atoms numbered as in the SMILES, hydrogens last, ±0.004 eV)**

NC(=O)C/C=N/CC1CC1:

conformer	shape	energy above the lowest (eV)
1	H11-N1-C2-O3 -178°; N1-C2-C4-C5 -1°; C2-C4-C5-N6 -1°; C5-N6-C7-C8 -117°; N6-C7-C8-C9 154°; hydrogen bond N1-H···N6 1.96 Å	0.000
2	H11-N1-C2-O3 173°; N1-C2-C4-C5 13°; C2-C4-C5-N6 -7°; C5-N6-C7-C8 -121°; N6-C7-C8-C9 36°; hydrogen bond N1-H···N6 1.96 Å	0.028
3	H11-N1-C2-O3 -167°; N1-C2-C4-C5 -27°; C2-C4-C5-N6 18°; C5-N6-C7-C8 123°; N6-C7-C8-C9 37°; hydrogen bond N1-H···N6 1.98 Å	0.029
4	H11-N1-C2-O3 -171°; N1-C2-C4-C5 -129°; C2-C4-C5-N6 126°; C5-N6-C7-C8 116°; N6-C7-C8-C9 -153°	0.081
5	H11-N1-C2-O3 -4°; N1-C2-C4-C5 -135°; C2-C4-C5-N6 128°; C5-N6-C7-C8 -115°; N6-C7-C8-C9 85°	0.087

NC(=O)C/C=N\CC1CC1:

conformer	shape	energy above the lowest (eV)
1	H11-N1-C2-O3 0°; N1-C2-C4-C5 45°; C2-C4-C5-N6 -119°; C5-N6-C7-C8 107°; N6-C7-C8-C9 -95°	0.000
2	H11-N1-C2-O3 -2°; N1-C2-C4-C5 4°; C2-C4-C5-N6 -79°; C5-N6-C7-C8 -119°; N6-C7-C8-C9 158°	0.009
3	H11-N1-C2-O3 -179°; N1-C2-C4-C5 -31°; C2-C4-C5-N6 111°; C5-N6-C7-C8 -82°; N6-C7-C8-C9 -71°	0.023

CO[C@]12CCC[C@@]1(/N=N/c1ncc(O)cn1)[C@H](C#N)NC2:

conformer	shape	energy above the lowest (eV)
1	C1-O2-C3-C4 179°; C6-C7-N8-N9 -48°; N8-N9-C10-N11 40°; C12-C13-O14-H32 180°	0.000
2	C1-O2-C3-C4 -59°; C6-C7-N8-N9 -47°; N8-N9-C10-N11 142°; C12-C13-O14-H32 -180°	0.043
3	C1-O2-C3-C4 -60°; C6-C7-N8-N9 -47°; N8-N9-C10-N11 142°; C12-C13-O14-H32 -1°	0.048
4	C1-O2-C3-C4 -170°; C6-C7-N8-N9 -42°; N8-N9-C10-N11 117°; C12-C13-O14-H32 180°	0.057
5	C1-O2-C3-C4 -171°; C6-C7-N8-N9 -31°; N8-N9-C10-N11 -45°; C12-C13-O14-H32 1°	0.094

CO[C@]12CCC[C@@]1(/N=N/c1ncc(O)cn1)[C@@H](C#N)NC2:

conformer	shape	energy above the lowest (eV)
1	C1-O2-C3-C4 -170°; C6-C7-N8-N9 -22°; N8-N9-C10-N11 -26°; C12-C13-O14-H32 -179°	0.000
2	C1-O2-C3-C4 40°; C6-C7-N8-N9 -15°; N8-N9-C10-N11 -145°; C12-C13-O14-H32 180°	0.039
3	C1-O2-C3-C4 -56°; C6-C7-N8-N9 121°; N8-N9-C10-N11 -139°; C12-C13-O14-H32 -179°	0.042
4	C1-O2-C3-C4 178°; C6-C7-N8-N9 -25°; N8-N9-C10-N11 145°; C12-C13-O14-H32 180°	0.051
5	C1-O2-C3-C4 40°; C6-C7-N8-N9 -14°; N8-N9-C10-N11 -144°; C12-C13-O14-H32 1°	0.060

CC(=O)Cc1ccnc(-c2ccc(N)cc2)n1:

conformer	shape	energy above the lowest (eV)
1	C1-C2-C4-C5 80°; C2-C4-C5-C6 89°; N8-C9-C10-C11 178°; C12-C13-N14-H27 158°	0.000
2	C1-C2-C4-C5 -81°; C2-C4-C5-C6 -85°; N8-C9-C10-C11 2°; C12-C13-N14-H27 -25°	0.001
3	C1-C2-C4-C5 -38°; C2-C4-C5-C6 124°; N8-C9-C10-C11 179°; C12-C13-N14-H27 -25°	0.037
4	C1-C2-C4-C5 -45°; C2-C4-C5-C6 131°; N8-C9-C10-C11 -179°; C12-C13-N14-H27 -157°	0.037

CC(C)(C)[C@H]1CCC[C@@H](Cc2ccccc2)C1:

conformer	shape	energy above the lowest (eV)
1	C1-C2-C5-C6 175°; C8-C9-C10-C11 -173°; C9-C10-C11-C12 -104°; C2 on C5 equatorial; C10 on C9 equatorial	0.000
2	C1-C2-C5-C6 58°; C8-C9-C10-C11 -63°; C9-C10-C11-C12 105°; C2 on C5 equatorial; C10 on C9 equatorial	0.010
3	C1-C2-C5-C6 59°; C8-C9-C10-C11 63°; C9-C10-C11-C12 -89°; C2 on C5 equatorial; C10 on C9 equatorial	0.031
4	C1-C2-C5-C6 60°; C8-C9-C10-C11 56°; C9-C10-C11-C12 -165°; C2 on C5 equatorial; C10 on C9 equatorial	0.231
5	C1-C2-C5-C6 -61°; C8-C9-C10-C11 65°; C9-C10-C11-C12 1°; C2 on C5 equatorial; C10 on C9 equatorial	0.234